Distorted molecules: computed positions (Å) and forces (eV/Å, ±0.009); atoms in the order of the SMILES, hydrogens last

O[C@@H](/C=C\c1ccc(Cl)cc1)c1ccncc1

Energy above the relaxed shape: 0.393 eV

29
positions, forces
O 2.056 1.070 0.060 -0.049 0.012 0.069
C 0.781 0.609 0.505 -0.176 -0.001 -0.071
C 0.912 -0.854 0.820 -0.022 0.031 0.019
C 0.540 -1.858 0.017 0.001 -0.004 -0.017
C 0.012 -1.744 -1.352 0.006 -0.003 0.004
C -1.002 -2.611 -1.771 -0.012 -0.003 -0.001
C -1.533 -2.532 -3.051 0.010 -0.009 0.018
C -1.029 -1.584 -3.932 -0.004 -0.008 0.005
Cl -1.680 -1.479 -5.532 0.001 0.001 -0.007
C -0.001 -0.731 -3.554 0.001 0.000 0.004
C 0.517 -0.816 -2.268 0.012 0.023 -0.008
C 0.304 1.361 1.723 2.501 -0.092 0.477
C -0.971 1.670 1.980 -4.711 -1.863 -4.705
C -1.446 2.310 3.055 0.186 1.081 2.076
N -0.607 2.710 4.013 0.062 0.254 0.483
C 0.687 2.436 3.828 -0.011 0.026 0.045
C 1.189 1.771 2.716 0.492 -0.038 0.044
H 2.010 2.026 -0.020 0.008 0.008 -0.012
H 0.040 0.738 -0.290 -0.016 0.000 0.014
H 1.311 -1.089 1.799 0.009 -0.007 0.009
H 0.622 -2.867 0.405 -0.004 0.000 -0.001
H -1.387 -3.350 -1.081 -0.003 -0.001 -0.004
H -2.322 -3.197 -3.368 0.004 0.009 -0.001
H 0.394 -0.019 -4.263 -0.001 0.003 -0.004
H 1.339 -0.175 -1.979 -0.009 -0.009 -0.003
H -1.775 1.344 1.164 1.680 0.677 1.704
H -2.492 2.541 3.213 0.045 -0.103 -0.173
H 1.358 2.765 4.612 -0.015 -0.008 -0.018
H 2.250 1.581 2.621 0.020 0.022 0.050

C=C[C@@H](S/C=C\NC(C)=O)c1ccc(C)cc1

Energy above the relaxed shape: 1.079 eV

34
positions, forces
C -4.047 -1.402 1.261 2.877 -2.380 0.029
C -3.146 -0.447 1.517 0.056 -1.452 0.450
C -1.655 -0.613 1.813 -1.274 -0.583 0.647
S -1.021 -2.331 1.499 -0.104 0.434 -0.454
C -1.148 -2.430 -0.282 -2.828 -0.879 2.245
C -0.171 -2.112 -1.065 2.328 0.401 -1.663
N 1.058 -1.619 -0.660 -1.566 -0.324 3.111
C 2.009 -1.220 -1.473 2.596 -0.179 -3.857
C 3.303 -0.675 -0.888 -2.877 0.799 3.681
O 1.947 -1.364 -2.715 -0.369 0.383 1.723
C -0.858 0.415 1.124 -0.289 -0.398 -0.770
C 0.301 0.888 1.691 -0.490 1.036 -2.977
C 1.092 1.738 0.925 2.575 0.476 3.311
C 0.812 2.152 -0.319 -1.045 1.066 -3.357
C 1.669 3.131 -1.135 2.301 -2.050 2.075
C -0.374 1.674 -0.905 -0.707 -0.393 0.278
C -1.209 0.801 -0.174 1.074 1.068 -0.797
H -3.747 -2.504 1.173 -0.272 1.771 0.138
H -5.053 -1.231 1.129 -1.988 0.706 -0.205
H -3.527 0.527 1.657 -0.120 1.162 -0.017
H -1.504 -0.510 2.906 -0.113 -0.122 -0.412
H -2.102 -2.808 -0.687 0.749 0.229 0.203
H -0.221 -2.290 -2.113 -0.099 0.132 -0.703
H 1.158 -1.516 0.368 0.002 0.028 -1.157
H 3.354 -0.973 0.237 0.179 0.569 -1.867
H 4.130 -1.007 -1.397 1.694 -0.786 -1.252
H 3.220 0.426 -0.919 0.247 -0.460 -0.003
H 0.577 0.617 2.632 0.751 -0.696 2.482
H 2.012 2.145 1.442 -0.972 -0.452 -0.735
H 2.517 2.590 -1.645 -0.911 0.330 0.316
H 2.183 3.804 -0.444 -0.195 0.133 -0.122
H 1.160 3.676 -1.851 -1.253 0.931 -1.275
H -0.692 1.987 -1.916 0.376 -0.214 0.702
H -2.091 0.457 -0.680 -0.340 -0.280 0.230

C#CC/N=C\C=C/c1ccc(Cl)cc1

Energy above the relaxed shape: 5.722 eV

24
positions, forces
C 4.846 0.405 -0.860 -11.307 -12.130 -2.272
C 4.083 -0.606 -1.064 2.836 4.928 0.817
C 2.991 -1.567 -1.254 0.960 -3.079 -1.874
N 2.196 -1.794 -0.003 0.480 0.434 -1.242
C 1.293 -0.908 0.230 8.790 1.428 -15.477
C 1.092 0.207 -0.645 -1.732 4.889 -2.413
C -0.032 1.076 -0.707 -0.022 -5.016 2.491
C -1.347 0.759 -0.083 -2.091 1.501 3.175
C -1.827 -0.582 0.194 1.356 4.159 -0.078
C -2.878 -0.739 1.007 -1.095 -4.610 0.943
C -3.566 0.300 1.615 -3.110 -3.473 0.559
Cl -5.127 -0.370 2.220 0.496 0.944 0.374
C -3.314 1.584 1.553 3.814 2.528 -3.786
C -2.123 1.818 0.608 -0.209 -0.355 0.074
H 5.506 1.006 -0.759 7.840 7.207 1.279
H 2.520 -1.520 -2.356 0.147 0.767 2.656
H 3.480 -2.589 -1.432 -0.275 1.268 0.516
H 0.909 -1.006 0.973 -8.679 -1.663 15.294
H 1.873 0.653 -1.386 -0.853 -1.486 1.836
H -0.082 1.984 -1.148 0.747 2.538 -1.820
H -1.114 -1.238 -0.119 0.812 -2.778 -0.956
H -3.276 -1.866 1.253 1.104 3.055 -0.675
H -3.953 2.410 1.822 0.157 -0.137 0.369
H -1.839 2.880 0.430 -0.164 -0.917 0.209

Cc1ccc(-c2cc(OC(F)(F)F)n[nH]2)cc1

Energy above the relaxed shape: 1.414 eV

26
positions, forces
C -1.897 1.929 3.858 0.020 0.012 -0.002
C -1.429 1.269 2.593 0.024 -0.020 0.001
C -2.267 1.141 1.489 -0.006 -0.002 -0.013
C -1.823 0.540 0.316 0.009 0.011 0.020
C -0.525 0.038 0.225 0.043 -0.013 -0.045
C -0.041 -0.597 -0.999 -0.336 -0.102 -0.068
C 1.231 -0.682 -1.537 0.397 -0.044 -0.166
C 1.037 -1.408 -2.724 -3.787 0.527 2.110
O 1.676 -1.854 -3.727 9.605 0.295 -2.395
C 3.230 -1.480 -3.502 -1.517 -0.642 -0.744
F 3.730 -2.020 -2.390 -0.929 0.087 -0.678
F 3.904 -1.947 -4.534 -0.862 0.069 0.383
F 3.434 -0.164 -3.425 -0.786 -0.840 -0.165
N -0.215 -1.757 -2.932 -1.464 0.441 1.307
N -0.856 -1.241 -1.865 -0.353 0.132 0.316
C 0.320 0.160 1.332 -0.019 0.013 0.012
C -0.128 0.769 2.493 -0.016 0.012 0.010
H -2.944 2.213 3.786 -0.016 0.000 0.007
H -1.781 1.262 4.712 -0.006 0.004 -0.001
H -1.316 2.828 4.063 -0.006 -0.005 0.004
H -3.276 1.529 1.537 0.005 -0.003 0.005
H -2.484 0.491 -0.539 0.004 -0.002 -0.002
H 2.135 -0.258 -1.143 0.008 0.028 0.030
H -1.833 -1.436 -1.750 -0.010 0.043 0.074
H 1.324 -0.239 1.282 -0.002 0.002 -0.004
H 0.539 0.853 3.341 0.002 -0.001 0.003

c1ccc(OCSCc2cccs2)cc1

Energy above the relaxed shape: 0.709 eV

27
positions, forces
C -2.597 1.962 -3.125 -0.004 -0.037 0.024
C -2.990 0.757 -2.560 0.018 0.047 -0.018
C -2.116 0.018 -1.764 -0.016 -0.040 0.009
C -0.830 0.499 -1.543 -0.008 -0.005 -0.003
O 0.131 -0.145 -0.810 -0.019 -0.014 0.009
C -0.200 -1.356 -0.170 0.018 0.021 -0.003
S -1.235 -1.162 1.294 0.013 -0.001 -0.002
C -0.127 -0.079 2.252 0.039 0.014 -0.054
C 1.226 -0.653 2.492 0.533 -0.042 -0.084
C 2.386 -0.329 1.842 1.987 -0.405 -0.155
C 3.621 -1.081 2.235 -10.648 -1.547 4.494
C 3.163 -1.989 3.255 1.672 1.296 -1.740
S 1.495 -1.908 3.638 0.532 0.063 -0.235
C -0.429 1.712 -2.100 0.025 -0.004 0.011
C -1.309 2.437 -2.887 -0.013 0.004 -0.020
H -3.282 2.526 -3.741 -0.005 0.003 0.002
H -3.989 0.380 -2.729 0.001 -0.003 0.000
H -2.456 -0.905 -1.320 0.012 0.027 -0.009
H -0.723 -2.043 -0.835 -0.004 -0.003 -0.001
H 0.753 -1.787 0.123 -0.006 0.008 0.004
H -0.663 0.108 3.182 0.015 0.000 0.006
H -0.029 0.865 1.720 -0.001 0.001 0.006
H 2.426 0.428 1.073 -0.180 0.077 -0.031
H 4.502 -0.985 1.895 6.144 0.658 -2.362
H 3.802 -2.688 3.767 -0.097 -0.119 0.151
H 0.576 2.062 -1.909 -0.004 0.001 -0.005
H -0.987 3.374 -3.320 -0.003 -0.001 0.004

C=C[C@@H](C#CC)O/C=C/c1ccccc1

Energy above the relaxed shape: 5.300 eV

29
positions, forces
C 0.878 -4.472 -1.403 -3.016 1.536 1.100
C 1.254 -3.208 -1.671 0.654 -2.940 0.053
C 0.789 -1.988 -1.100 -6.232 -3.799 2.089
C -0.609 -2.363 -0.165 6.459 1.687 -5.349
C -1.266 -2.595 0.766 -2.805 -0.545 2.679
C -2.334 -2.781 1.661 -0.457 3.473 2.623
O 1.702 -1.425 -0.395 2.927 4.969 1.858
C 1.506 -0.014 -0.276 -1.165 -0.220 2.372
C 0.297 0.629 -0.122 3.547 1.393 -1.315
C 0.225 2.109 0.037 -2.861 2.583 1.423
C 1.330 3.024 0.015 -2.531 0.262 0.834
C 1.200 4.396 0.349 -1.028 -1.339 -0.281
C -0.148 4.776 0.632 3.400 4.492 0.802
C -1.301 4.091 0.713 8.984 -10.138 -3.498
C -1.233 2.693 0.378 5.141 -1.085 -0.774
H 1.275 -5.189 -2.045 0.681 -1.522 -0.430
H -0.082 -4.705 -0.760 2.302 0.464 -1.276
H 2.120 -3.111 -2.283 0.510 0.250 -0.644
H 0.301 -1.435 -1.796 -0.776 2.236 -2.379
H -3.061 -1.892 1.725 1.177 -1.251 -0.225
H -1.983 -2.974 2.662 0.338 0.408 0.559
H -2.859 -3.615 1.502 -2.234 -3.134 -1.270
H 2.316 0.528 0.181 0.805 -0.600 -0.324
H -0.517 0.211 -0.559 -2.695 -1.364 -0.506
H 2.252 2.629 -0.215 2.071 -0.710 -0.550
H 2.115 5.083 0.368 -1.811 -0.976 -0.030
H -0.259 5.872 0.899 0.136 -1.224 -0.380
H -2.030 4.567 0.877 -10.496 6.019 2.441
H -1.854 1.800 0.311 -1.020 1.075 0.396